# Bonds broken and formed (computed, gas phase, 298.15 K, bond dissociation enthalpies in kcal/mol, machine-learned potential, ±0.5 kcal/mol)

CC(N)(O)Br + [H][H] -> CC(N)O + Br: ΔH -6.8 kcal/mol
  broken: C-Br in CC(N)(O)Br 70.0, H-H in [H][H] 104.1
  formed: C-H in CC(N)O 93.7, Br-H in Br 87.2

CN(C)C(N)n1ccnn1 + F -> Fn1ccnn1 + CN(C)CN: ΔH 71.3 kcal/mol
  broken: N-C in CN(C)C(N)n1ccnn1 93.9, F-H in F 136.3
  formed: N-F in Fn1ccnn1 66.7, C-H in CN(C)CN 92.2